Computed proton affinities (gas phase, 298.15 K, ±0.5 kcal/mol):

C#Cc1cccnc1C(C)(C)C:

ion formed               atom  proton affinity (kcal/mol)
C#Cc1ccc[nH+]c1C(C)(C)C  N     228.7

CS(=O)(=O)C1CCN(C#N)CC1:

ion formed                   atom  proton affinity (kcal/mol)
CS(=O)(=O)C1CCN(C#[NH+])CC1  N     207.6
CS(=O)(=[OH+])C1CCN(C#N)CC1  O     189.5

N=C(O)CB(O)O:

ion formed         atom  proton affinity (kcal/mol)
[NH2+]=C(O)CB(O)O  N     226.9
N=C(O)CB(O)[OH2+]  O     187.1